**Isomers of C11H11NO3 (calculated, gas phase, 298.15 K, ±1 kJ/mol)**

{"isomer": "COC(=O)CC(=O)/C=C\\c1ccncc1", "enthalpy_above_the_lowest_of_these_kj_per_mol": 18.7}
{"isomer": "COC(=O)CC(=O)/C=C/c1ccncc1", "enthalpy_above_the_lowest_of_these_kj_per_mol": 0.0}